# Bond dissociation enthalpies, computed (gas phase, 298.15 K, some bonds left out, from a machine-learned potential, ±0.019 eV)

## COc1cnnnc1Br

| bond | radicals formed | bond dissociation enthalpy (eV) |
| --- | --- | --- |
| C-O | [CH3] + [O]c1cnnnc1Br | 3.105 |
| C-O | C[O] + Brc1[c]cnnn1 | 4.435 |
| C-Br | COc1[c]nnnc1 + [Br] | 3.179 |
| C-H | [CH2]Oc1cnnnc1Br + [H] | 4.325 |
| C-H | COc1[c]nnnc1Br + [H] | 4.610 |

## COc1cnno1

| bond | radicals formed | bond dissociation enthalpy (eV) |
| --- | --- | --- |
| C-O | [CH3] + [O]c1cnno1 | 2.583 |
| C-H | [CH2]Oc1cnno1 + [H] | 4.330 |
| C-H | COc1[c]nno1 + [H] | 5.300 |

## COc1cnns1

| bond | radicals formed | bond dissociation enthalpy (eV) |
| --- | --- | --- |
| C-O | [CH3] + [O]c1cnns1 | 2.591 |
| C-O | C[O] + [c]1cnns1 | 4.463 |
| C-H | [CH2]Oc1cnns1 + [H] | 4.295 |
| C-H | COc1[c]nns1 + [H] | 5.041 |

## COc1cnoc1

| bond | radicals formed | bond dissociation enthalpy (eV) |
| --- | --- | --- |
| C-O | [CH3] + [O]c1cnoc1 | 2.698 |
| C-O | C[O] + [c]1cnoc1 | 4.545 |
| C-H | [CH2]Oc1cnoc1 + [H] | 4.275 |
| C-H | COc1[c]noc1 + [H] | 5.116 |
| C-H | COc1[c]onc1 + [H] | 5.188 |